## Calculated conformers (isolated molecules, atoms numbered as in the SMILES, hydrogens last, ±0.1 kcal/mol)

### C[Si](C)(C)[C@H]1[C@H](CN)CCN[C@@H]1[N+](=O)[O-]

conformer: shape | ΔE (kcal/mol)
1: C1-Si2-C5-C6 -52°; C5-C6-C7-N8 56°; C6-C7-N8-H29 157°; N11-C12-N13-O14 17°; Si2 on C5 axial; C7 on C6 axial; N13 on C12 axial | 0.00
2: C1-Si2-C5-C6 65°; C5-C6-C7-N8 63°; C6-C7-N8-H29 80°; N11-C12-N13-O14 -174°; Si2 on C5 axial; C7 on C6 axial; N13 on C12 axial | 1.23
3: C1-Si2-C5-C6 -175°; C5-C6-C7-N8 171°; C6-C7-N8-H29 80°; N11-C12-N13-O14 -173°; Si2 on C5 axial; C7 on C6 axial; N13 on C12 axial | 1.51
4: C1-Si2-C5-C6 -55°; C5-C6-C7-N8 171°; C6-C7-N8-H29 -52°; N11-C12-N13-O14 -173°; Si2 on C5 axial; C7 on C6 axial; N13 on C12 axial | 1.93

### C[Si](C)(C)[C@H]1[C@@H](CN)CCN[C@H]1[N+](=O)[O-]

1: C1-Si2-C5-C6 -156°; C5-C6-C7-N8 -61°; C6-C7-N8-H29 61°; N11-C12-N13-O14 166°; Si2 on C5 axial; C7 on C6 equatorial; N13 on C12 equatorial | 0.00
2: C1-Si2-C5-C6 -36°; C5-C6-C7-N8 -62°; C6-C7-N8-H29 75°; N11-C12-N13-O14 -18°; Si2 on C5 axial; C7 on C6 equatorial; N13 on C12 equatorial | 0.02
3: C1-Si2-C5-C6 -33°; C5-C6-C7-N8 -170°; C6-C7-N8-H29 70°; N11-C12-N13-O14 -18°; Si2 on C5 axial; C7 on C6 equatorial; N13 on C12 equatorial | 0.29
4: C1-Si2-C5-C6 -82°; C5-C6-C7-N8 -49°; C6-C7-N8-H29 178°; N11-C12-N13-O14 -155°; Si2 on C5 axial; C7 on C6 equatorial; N13 on C12 equatorial | 1.62
5: C1-Si2-C5-C6 40°; C5-C6-C7-N8 -162°; C6-C7-N8-H29 72°; N11-C12-N13-O14 -155°; Si2 on C5 axial; C7 on C6 equatorial; N13 on C12 equatorial | 1.99

### C[Si](C)(C)[C@H]1[C@@H](CN)CCN[C@@H]1[N+](=O)[O-]

1: C1-Si2-C5-C6 -43°; C5-C6-C7-N8 -57°; C6-C7-N8-H29 178°; N11-C12-N13-O14 -159°; Si2 on C5 axial; C7 on C6 equatorial; N13 on C12 axial | 0.00
2: C1-Si2-C5-C6 -163°; C5-C6-C7-N8 -63°; C6-C7-N8-H29 73°; N11-C12-N13-O14 -164°; Si2 on C5 axial; C7 on C6 equatorial; N13 on C12 axial | 0.74
3: C1-Si2-C5-C6 -168°; C5-C6-C7-N8 86°; C6-C7-N8-H29 -56°; N11-C12-N13-O14 -164°; Si2 on C5 axial; C7 on C6 equatorial; N13 on C12 axial | 3.02
4: C1-Si2-C5-C6 153°; C5-C6-C7-N8 -176°; C6-C7-N8-H29 -177°; N11-C12-N13-O14 -51°; Si2 on C5 equatorial; C7 on C6 axial; N13 on C12 equatorial | 4.69
5: C1-Si2-C5-C6 -86°; C5-C6-C7-N8 -175°; C6-C7-N8-H29 54°; N11-C12-N13-O14 131°; Si2 on C5 equatorial; C7 on C6 axial; N13 on C12 equatorial | 5.43